Conformers, calculated (isolated molecules, atoms numbered as in the SMILES, hydrogens last, ±0.4 kJ/mol)

**O=S(=O)(N[C@@]12CCCC[C@H]1C2)c1nnon1**

| conformer | shape | relative energy (kJ/mol) |
| --- | --- | --- |
| 1 | O1-S2-N4-C5 -46°; S2-N4-C5-C6 84°; O1-S2-C12-N13 178° | 0.00 |
| 2 | O1-S2-N4-C5 -153°; S2-N4-C5-C6 88°; O1-S2-C12-N13 -52° | 0.68 |
| 3 | O1-S2-N4-C5 -8°; S2-N4-C5-C6 88°; O1-S2-C12-N13 -60° | 1.84 |
| 4 | O1-S2-N4-C5 174°; S2-N4-C5-C6 84°; O1-S2-C12-N13 157° | 3.18 |

**O=S(=O)(N[C@]12CCCC[C@H]1CCCC2)C1CCCCC1**

| conformer | shape | relative energy (kJ/mol) |
| --- | --- | --- |
| 1 | O1-S2-N4-C5 -114°; S2-N4-C5-C6 172°; O1-S2-C15-C16 -172°; N4 on C5 axial; C14 on C5 equatorial; C11 on C10 axial; N4 on C5 equatorial; C6 on C5 axial; C9 on C10 equatorial; S2 on C15 axial | 0.00 |
| 2 | O1-S2-N4-C5 13°; S2-N4-C5-C6 179°; O1-S2-C15-C16 61° | 6.73 |
| 3 | O1-S2-N4-C5 -179°; S2-N4-C5-C6 -94°; O1-S2-C15-C16 -52° | 16.97 |
| 4 | O1-S2-N4-C5 -20°; S2-N4-C5-C6 -45°; O1-S2-C15-C16 75° | 22.25 |
| 5 | O1-S2-N4-C5 -42°; S2-N4-C5-C6 37°; O1-S2-C15-C16 178° | 23.19 |

**O=S(=O)(N[C@]12CCCC[C@@H]1CCCC2)[C@@H]1CCO[C@H]2C[C@@H]2CC1**

| conformer | shape | relative energy (kJ/mol) |
| --- | --- | --- |
| 1 | O1-S2-N4-C5 142°; S2-N4-C5-C6 -65°; O1-S2-C15-C16 53° | 0.00 |
| 2 | O1-S2-N4-C5 87°; S2-N4-C5-C6 -43°; O1-S2-C15-C16 -175° | 7.31 |

**O=S(=O)(N[C@@]12CCCC[C@H]1COCS2)[C@@]12CCCN[C@@H]1CCS2**

| conformer | shape | relative energy (kJ/mol) |
| --- | --- | --- |
| 1 | O1-S2-N4-C5 -46°; S2-N4-C5-C6 37°; O1-S2-C15-C16 172°; hydrogen bond N4-H···O12 2.26 Å | 0.00 |
| 2 | O1-S2-N4-C5 -121°; S2-N4-C5-C6 47°; O1-S2-C15-C16 -52° | 4.20 |
| 3 | O1-S2-N4-C5 -115°; S2-N4-C5-C6 46°; O1-S2-C15-C16 -51° | 6.38 |
| 4 | O1-S2-N4-C5 90°; S2-N4-C5-C6 56°; O1-S2-C15-C16 -175°; hydrogen bond N4-H···O12 2.18 Å | 10.07 |
| 5 | O1-S2-N4-C5 23°; S2-N4-C5-C6 48°; O1-S2-C15-C16 -69° | 17.00 |

**O=S(=O)(N[C@@]12CCCC[C@@H]1Cc1cnncc1C2)[C@H]1CCSCN1**

| conformer | shape | relative energy (kJ/mol) |
| --- | --- | --- |
| 1 | O1-S2-N4-C5 27°; S2-N4-C5-C6 169°; O1-S2-C19-C20 60°; N4 on C5 axial; C18 on C5 equatorial; C11 on C10 axial; S2 on C19 equatorial | 0.00 |
| 2 | O1-S2-N4-C5 -45°; S2-N4-C5-C6 40°; O1-S2-C19-C20 -83°; N4 on C5 equatorial; C18 on C5 axial; C11 on C10 equatorial; S2 on C19 equatorial | 3.16 |
| 3 | O1-S2-N4-C5 54°; S2-N4-C5-C6 88°; O1-S2-C19-C20 57°; N4 on C5 axial; C18 on C5 equatorial; C11 on C10 axial; S2 on C19 equatorial | 4.82 |
| 4 | O1-S2-N4-C5 -176°; S2-N4-C5-C6 151°; O1-S2-C19-C20 49°; N4 on C5 axial; C18 on C5 equatorial; C11 on C10 axial; S2 on C19 equatorial | 9.81 |
| 5 | O1-S2-N4-C5 -100°; S2-N4-C5-C6 165°; O1-S2-C19-C20 156°; N4 on C5 axial; C18 on C5 equatorial; C11 on C10 axial; S2 on C19 equatorial | 15.15 |

**O=S(=O)(N[C@@]12CCCC[C@H]1Cc1cnncc1C2)[C@@H]1CCSCN1**

| conformer | shape | relative energy (kJ/mol) |
| --- | --- | --- |
| 1 | O1-S2-N4-C5 103°; S2-N4-C5-C6 77°; O1-S2-C19-C20 -158°; N4 on C5 axial; C18 on C5 equatorial; C11 on C10 equatorial; S2 on C19 equatorial | 0.00 |
| 2 | O1-S2-N4-C5 -145°; S2-N4-C5-C6 66°; O1-S2-C19-C20 65° | 2.12 |
| 3 | O1-S2-N4-C5 11°; S2-N4-C5-C6 63°; O1-S2-C19-C20 180° | 9.62 |
| 4 | O1-S2-N4-C5 -111°; S2-N4-C5-C6 52°; O1-S2-C19-C20 -168° | 10.11 |
| 5 | O1-S2-N4-C5 -39°; S2-N4-C5-C6 76°; O1-S2-C19-C20 68° | 15.90 |